## Conformers, calculated (gas phase, atoms numbered as in the SMILES, hydrogens last, machine-learned potential, ±0.1 kcal/mol)

### CN[C@@H]1C[C@@H](CN2CCCCC2)CC[C@H]1NC(=O)c1ccccc1

conformer,shape,ΔE (kcal/mol)
1,C1-N2-C3-C4 -66°; C4-C5-C6-N7 174°; C5-C6-N7-C8 -171°; C14-C15-N16-C17 -74°; C15-N16-C17-O18 9°; N2 on C3 equatorial; C6 on C5 axial; N16 on C15 equatorial; C6 on N7 equatorial,0.00
2,C1-N2-C3-C4 -161°; C4-C5-C6-N7 -55°; C5-C6-N7-C8 -67°; C14-C15-N16-C17 -152°; C15-N16-C17-O18 -1°; N2 on C3 axial; C6 on C5 equatorial; N16 on C15 axial; C6 on N7 equatorial,0.54
3,C1-N2-C3-C4 -130°; C4-C5-C6-N7 177°; C5-C6-N7-C8 -166°; C14-C15-N16-C17 64°; C15-N16-C17-O18 -7°; N2 on C3 equatorial; C6 on C5 axial; N16 on C15 equatorial; C6 on N7 equatorial,2.16
4,C1-N2-C3-C4 61°; C4-C5-C6-N7 -52°; C5-C6-N7-C8 169°; C14-C15-N16-C17 -74°; C15-N16-C17-O18 8°,4.63
5,C1-N2-C3-C4 73°; C4-C5-C6-N7 -111°; C5-C6-N7-C8 -170°; C14-C15-N16-C17 65°; C15-N16-C17-O18 0°; N2 on C3 equatorial; C6 on C5 axial; N16 on C15 equatorial; C6 on N7 equatorial,5.55

### CN[C@@H]1C[C@H](CN2CCCCC2)CC[C@H]1NC(=O)c1ccccc1

conformer,shape,ΔE (kcal/mol)
1,C1-N2-C3-C4 -56°; C4-C5-C6-N7 -61°; C5-C6-N7-C8 -115°; C14-C15-N16-C17 -145°; C15-N16-C17-O18 10°; N2 on C3 equatorial; C6 on C5 equatorial; N16 on C15 equatorial; C6 on N7 equatorial,0.00
2,C1-N2-C3-C4 61°; C4-C5-C6-N7 -61°; C5-C6-N7-C8 110°; C14-C15-N16-C17 -130°; C15-N16-C17-O18 -1°; N2 on C3 equatorial; C6 on C5 equatorial; N16 on C15 equatorial; C6 on N7 axial,2.55
3,C1-N2-C3-C4 57°; C4-C5-C6-N7 -91°; C5-C6-N7-C8 -163°; C14-C15-N16-C17 -76°; C15-N16-C17-O18 9°; N2 on C3 equatorial; C6 on C5 equatorial; N16 on C15 equatorial; C6 on N7 axial,3.46
4,C1-N2-C3-C4 -152°; C4-C5-C6-N7 174°; C5-C6-N7-C8 153°; C14-C15-N16-C17 -85°; C15-N16-C17-O18 -4°; N2 on C3 equatorial; C6 on C5 equatorial; N16 on C15 equatorial; C6 on N7 axial,3.61
5,C1-N2-C3-C4 -83°; C4-C5-C6-N7 -61°; C5-C6-N7-C8 116°; C14-C15-N16-C17 68°; C15-N16-C17-O18 -18°; N2 on C3 equatorial; C6 on C5 equatorial; N16 on C15 equatorial; C6 on N7 axial,3.72

### CN[C@@H]1C[C@@H](CNc2coc(C=O)c2)C[C@@H]1O

conformer,shape,ΔE (kcal/mol)
1,C1-N2-C3-C4 -178°; C4-C5-C6-N7 56°; C5-C6-N7-C8 178°; C6-N7-C8-C9 -15°; O10-C11-C12-O13 179°,0.00
2,C1-N2-C3-C4 -77°; C4-C5-C6-N7 -178°; C5-C6-N7-C8 69°; C6-N7-C8-C9 20°; O10-C11-C12-O13 -180°,0.06
3,C1-N2-C3-C4 -60°; C4-C5-C6-N7 55°; C5-C6-N7-C8 142°; C6-N7-C8-C9 136°; O10-C11-C12-O13 -179°; hydrogen bond O17-H···N2 2.16 Å,0.20
4,C1-N2-C3-C4 -61°; C4-C5-C6-N7 61°; C5-C6-N7-C8 107°; C6-N7-C8-C9 -17°; O10-C11-C12-O13 0°; hydrogen bond O17-H···N2 2.15 Å,0.25
5,C1-N2-C3-C4 179°; C4-C5-C6-N7 -65°; C5-C6-N7-C8 -178°; C6-N7-C8-C9 -14°; O10-C11-C12-O13 180°,0.40

### CN[C@@H]1C[C@@H](CNc2coc(C=O)c2)C[C@H]1O

conformer,shape,ΔE (kcal/mol)
1,C1-N2-C3-C4 -71°; C4-C5-C6-N7 57°; C5-C6-N7-C8 177°; C6-N7-C8-C9 -14°; O10-C11-C12-O13 179°,0.00
2,C1-N2-C3-C4 -177°; C4-C5-C6-N7 55°; C5-C6-N7-C8 168°; C6-N7-C8-C9 14°; O10-C11-C12-O13 0°; hydrogen bond N7-H···O17 2.09 Å,0.45
3,C1-N2-C3-C4 -170°; C4-C5-C6-N7 -177°; C5-C6-N7-C8 179°; C6-N7-C8-C9 13°; O10-C11-C12-O13 0°,0.49
4,C1-N2-C3-C4 -69°; C4-C5-C6-N7 179°; C5-C6-N7-C8 179°; C6-N7-C8-C9 13°; O10-C11-C12-O13 0°,0.53
5,C1-N2-C3-C4 42°; C4-C5-C6-N7 56°; C5-C6-N7-C8 -176°; C6-N7-C8-C9 15°; O10-C11-C12-O13 -180°,0.68

### CN[C@@H]1C[C@H](CNc2coc(C=O)c2)C[C@@H]1O

conformer,shape,ΔE (kcal/mol)
1,C1-N2-C3-C4 -163°; C4-C5-C6-N7 -55°; C5-C6-N7-C8 -168°; C6-N7-C8-C9 -13°; O10-C11-C12-O13 -180°; hydrogen bond N7-H···O17 2.02 Å; hydrogen bond O17-H···N2 2.07 Å,0.00
2,C1-N2-C3-C4 -56°; C4-C5-C6-N7 -56°; C5-C6-N7-C8 -167°; C6-N7-C8-C9 158°; O10-C11-C12-O13 -180°; hydrogen bond N7-H···O17 2.04 Å; hydrogen bond O17-H···N2 2.10 Å,2.19
3,C1-N2-C3-C4 -164°; C4-C5-C6-N7 64°; C5-C6-N7-C8 -176°; C6-N7-C8-C9 -14°; O10-C11-C12-O13 180°; hydrogen bond O17-H···N2 2.12 Å,2.66
4,C1-N2-C3-C4 -57°; C4-C5-C6-N7 -71°; C5-C6-N7-C8 156°; C6-N7-C8-C9 14°; O10-C11-C12-O13 0°; hydrogen bond N7-H···O17 2.00 Å; hydrogen bond O17-H···N2 2.10 Å,2.78
5,C1-N2-C3-C4 -59°; C4-C5-C6-N7 172°; C5-C6-N7-C8 176°; C6-N7-C8-C9 12°; O10-C11-C12-O13 180°; hydrogen bond O17-H···N2 2.16 Å,3.81

### CN[C@@H]1C[C@@H](CO)[C@]2(O)NCCCC[C@H]2C1

conformer,shape,ΔE (kcal/mol)
1,C1-N2-C3-C4 -167°; C4-C5-C6-O7 -169°; C5-C6-O7-H27 -46°; C5-C8-O9-H28 -56°; N2 on C3 axial; C6 on C5 equatorial; O9 on C8 axial; N10 on C8 equatorial; C14 on C15 equatorial; hydrogen bond O7-H···N10 1.91 Å,0.00
2,C1-N2-C3-C4 -170°; C4-C5-C6-O7 61°; C5-C6-O7-H27 166°; C5-C8-O9-H28 -39°; N2 on C3 axial; C6 on C5 equatorial; O9 on C8 axial; N10 on C8 equatorial; C14 on C15 equatorial; hydrogen bond O9-H···O7 1.88 Å,0.80
3,C1-N2-C3-C4 -70°; C4-C5-C6-O7 -164°; C5-C6-O7-H27 -50°; C5-C8-O9-H28 158°; N2 on C3 axial; C6 on C5 equatorial; O9 on C8 axial; N10 on C8 equatorial; C14 on C15 equatorial; hydrogen bond O7-H···N10 1.95 Å,3.59
4,C1-N2-C3-C4 -170°; C4-C5-C6-O7 53°; C5-C6-O7-H27 51°; C5-C8-O9-H28 167°; N2 on C3 axial; C6 on C5 equatorial; O9 on C8 axial; N10 on C8 equatorial; C14 on C15 equatorial; hydrogen bond O7-H···O9 2.01 Å,3.74
5,C1-N2-C3-C4 -168°; C4-C5-C6-O7 -61°; C5-C6-O7-H27 -71°; C5-C8-O9-H28 -67°; N2 on C3 axial; C6 on C5 equatorial; O9 on C8 axial; N10 on C8 equatorial; C14 on C15 equatorial,4.85